# Conformers of N#C/C(=N/O)NS(=O)(=O)C1CC1 (calculated, isolated molecules, atoms numbered as in the SMILES, hydrogens last, ±0.1 kcal/mol)

conformer: shape | relative energy (kcal/mol)
1: C3-N4-O5-H13 -178°; C2-C3-N6-S7 -36°; C3-N6-S7-O8 -18°; N6-S7-C10-C11 -90° | 0.00
2: C3-N4-O5-H13 -179°; C2-C3-N6-S7 -35°; C3-N6-S7-O8 -28°; N6-S7-C10-C11 145° | 0.46
3: C3-N4-O5-H13 -178°; C2-C3-N6-S7 -43°; C3-N6-S7-O8 -10°; N6-S7-C10-C11 -30° | 3.06

19
N#C/C(=N/O)NS(=O)(=O)C1CC1 conformer 1, 0.00 kcal/mol
N -2.382 0.993 1.365
C -1.400 0.455 1.653
C -0.157 -0.169 2.012
N 0.042 -0.323 3.272
O 1.293 -0.900 3.479
N 0.774 -0.475 1.034
S 0.403 -1.007 -0.505
O -0.937 -1.489 -0.502
O 1.508 -1.839 -0.841
C 0.468 0.437 -1.470
C -0.773 1.266 -1.657
C -0.288 0.400 -2.774
H 1.329 -0.993 4.433
H 1.616 -0.906 1.393
H 1.437 0.909 -1.437
H -0.620 2.332 -1.719
H -1.661 0.947 -1.136
H -0.858 -0.492 -2.983
H 0.207 0.854 -3.617

19
N#C/C(=N/O)NS(=O)(=O)C1CC1 conformer 2, 0.46 kcal/mol
N -0.794 -1.731 -2.595
C -1.019 -1.755 -1.460
C -1.297 -1.698 -0.052
N -2.245 -2.455 0.371
O -2.423 -2.251 1.738
N -0.619 -0.775 0.723
S 0.968 -0.323 0.466
O 1.646 -1.412 -0.147
O 1.368 0.212 1.725
C 0.844 0.970 -0.692
C 1.849 2.084 -0.560
C 0.413 2.324 -0.212
H -3.128 -2.866 1.954
H -0.886 -0.755 1.698
H 0.564 0.620 -1.675
H 2.236 2.481 -1.485
H 2.547 2.018 0.259
H -0.200 2.896 -0.891
H 0.174 2.416 0.836

19
N#C/C(=N/O)NS(=O)(=O)C1CC1 conformer 3, 3.06 kcal/mol
N 2.931 -0.141 -1.176
C 2.245 0.462 -0.467
C 1.392 1.152 0.459
N 1.985 1.921 1.301
O 1.048 2.486 2.162
N 0.028 0.885 0.475
S -0.890 0.716 -0.913
O -0.093 1.123 -2.019
O -2.123 1.355 -0.601
C -1.162 -1.005 -1.022
C -0.187 -2.011 -0.489
C -1.507 -1.806 0.194
H 1.587 3.054 2.718
H -0.470 1.410 1.184
H -1.669 -1.217 -1.954
H 0.694 -1.650 0.016
H -0.037 -2.892 -1.092
H -1.492 -1.294 1.144
H -2.281 -2.549 0.080